Conformers (computed, gas phase, atoms numbered as in the SMILES, hydrogens last, machine-learned potential, ±0.4 kJ/mol)

C[C@H](C(=O)O)c1ncn[nH]1:

conformer	shape	energy above the lowest (kJ/mol)
1	C1-C2-C3-O4 -100°; C2-C3-O5-H15 -177°; C1-C2-C6-N7 -74°; hydrogen bond N10-H···O4 2.13 Å	0.00
2	C1-C2-C3-O4 19°; C2-C3-O5-H15 11°; C1-C2-C6-N7 171°; hydrogen bond O5-H···N7 1.82 Å	6.50
3	C1-C2-C3-O4 -8°; C2-C3-O5-H15 179°; C1-C2-C6-N7 -8°	8.82
4	C1-C2-C3-O4 -96°; C2-C3-O5-H15 4°; C1-C2-C6-N7 -76°; hydrogen bond N10-H···O4 2.12 Å	20.82
5	C1-C2-C3-O4 -134°; C2-C3-O5-H15 -5°; C1-C2-C6-N7 -45°; hydrogen bond N10-H···O4 2.06 Å	22.18

CC(=O)NCOC(=O)[C@H](O)c1ccccc1:

conformer	shape	energy above the lowest (kJ/mol)
1	C1-C2-N4-C5 -165°; C2-N4-C5-O6 74°; N4-C5-O6-C7 65°; C5-O6-C7-O8 13°; O6-C7-C9-O10 -159°; hydrogen bond O10-H···O8 2.12 Å	0.00
2	C1-C2-N4-C5 175°; C2-N4-C5-O6 -90°; N4-C5-O6-C7 -69°; C5-O6-C7-O8 3°; O6-C7-C9-O10 -169°; hydrogen bond O10-H···O8 2.04 Å	5.45
3	C1-C2-N4-C5 -172°; C2-N4-C5-O6 86°; N4-C5-O6-C7 172°; C5-O6-C7-O8 2°; O6-C7-C9-O10 -175°; hydrogen bond O10-H···O8 2.03 Å	14.76